Electron affinities of radicals, computed (gas phase, 298.15 K, from a machine-learned potential, ±0.5 kcal/mol)

radical: anion | electron affinity (kcal/mol)
- Cc1nnccc1C[NH]: Cc1nnccc1C[NH-] | 34.8